**Computed conformers (isolated molecules, atoms numbered as in the SMILES, hydrogens last, machine-learned potential, ±0.1 kcal/mol)**

**O=Cc1n[nH]c(/C=C/[C@@H]2CCCNCC2)c1C(=O)O**

conformer,shape,energy above the lowest (kcal/mol)
1,O1-C2-C3-N4 180°; N5-C6-C7-C8 25°; C7-C8-C9-C10 8°; C6-C16-C17-O18 0°; C16-C17-O19-H36 0°; hydrogen bond O19-H···O1 1.70 Å,0.00
2,O1-C2-C3-N4 -180°; N5-C6-C7-C8 21°; C7-C8-C9-C10 -111°; C6-C16-C17-O18 -1°; C16-C17-O19-H36 0°; hydrogen bond O19-H···O1 1.70 Å,0.23
3,O1-C2-C3-N4 179°; N5-C6-C7-C8 -21°; C7-C8-C9-C10 117°; C6-C16-C17-O18 1°; C16-C17-O19-H36 0°; hydrogen bond O19-H···O1 1.69 Å,0.31
4,O1-C2-C3-N4 -180°; N5-C6-C7-C8 16°; C7-C8-C9-C10 120°; C6-C16-C17-O18 -1°; C16-C17-O19-H36 0°; hydrogen bond O19-H···O1 1.69 Å,1.54
5,O1-C2-C3-N4 0°; N5-C6-C7-C8 -23°; C7-C8-C9-C10 -121°; C6-C16-C17-O18 2°; C16-C17-O19-H36 180°,5.19

**O=Cc1n[nH]c(/C=C\[C@@H]2CCCNCC2)c1C(=O)O**

conformer,shape,energy above the lowest (kcal/mol)
1,O1-C2-C3-N4 180°; N5-C6-C7-C8 31°; C7-C8-C9-C10 -99°; C6-C16-C17-O18 -1°; C16-C17-O19-H36 0°; hydrogen bond O19-H···O1 1.70 Å,0.00
2,O1-C2-C3-N4 -180°; N5-C6-C7-C8 57°; C7-C8-C9-C10 37°; C6-C16-C17-O18 -2°; C16-C17-O19-H36 1°; hydrogen bond O19-H···O1 1.71 Å,3.50
3,O1-C2-C3-N4 179°; N5-C6-C7-C8 110°; C7-C8-C9-C10 116°; C6-C16-C17-O18 2°; C16-C17-O19-H36 -1°; hydrogen bond O19-H···O1 1.69 Å,4.67
4,O1-C2-C3-N4 161°; N5-C6-C7-C8 28°; C7-C8-C9-C10 -96°; C6-C16-C17-O18 -28°; C16-C17-O19-H36 178°,5.51

**N#C[C@@H]1CCN(CN)C1**

conformer,shape,energy above the lowest (kcal/mol)
1,C5-N6-C7-N8 69°; N6-C7-N8-H17 -68°,0.00
2,C5-N6-C7-N8 173°; N6-C7-N8-H17 68°,0.04
3,C5-N6-C7-N8 176°; N6-C7-N8-H17 170°,0.30
4,C5-N6-C7-N8 66°; N6-C7-N8-H17 -171°,0.37
5,C5-N6-C7-N8 -69°; N6-C7-N8-H17 68°,0.56